Bond lengths and angles, calculated (isolated molecules, atoms numbered as in the SMILES, hydrogens last)

**FC(F)/C=C\Cc1cccs1**

bond     length (Å)
F1-C2    1.362
C2-F3    1.364
C2-C4    1.486
C4=C5    1.333
C5-C6    1.501
C6-C7    1.501
C7:C8    1.367
C8:C9    1.423
C9:C10   1.364
C10:S11  1.713
S11:C7   1.722

angle       value (degrees)
F1-C2-F3    106.4
F1-C2-C4    109.5
F3-C2-C4    110.0
C2-C4-C5    125.6
C4-C5-C6    127.5
C5-C6-C7    112.1
C6-C7-C8    128.0
C6-C7-S11   121.2
C8-C7-S11   110.8
C7-C8-C9    113.1
C8-C9-C10   112.3
C9-C10-S11  111.7
C10-S11-C7  92.2

**CC(C)C=C=CCc1ccc(Cl)cc1**

bond      length (Å)
C1-C2     1.529
C2-C3     1.520
C2-C4     1.509
C4=C5     1.308
C5=C6     1.309
C6-C7     1.515
C7-C8     1.501
C8:C9     1.393
C9:C10    1.390
C10:C11   1.388
C11-Cl12  1.733
C11:C13   1.388
C13:C14   1.389
C14:C8    1.394

angle         value (degrees)
C1-C2-C3      110.9
C1-C2-C4      109.0
C3-C2-C4      112.6
C2-C4-C5      125.2
C4-C5-C6      177.0
C5-C6-C7      123.6
C6-C7-C8      112.6
C7-C8-C9      120.7
C7-C8-C14     120.7
C9-C8-C14     118.5
C8-C9-C10     121.2
C9-C10-C11    119.0
C10-C11-Cl12  119.5
C10-C11-C13   121.0

**C[C@@H](CC[C@@H]1C[C@@H](C=O)CCO1)[C@]1(C(=O)O)CN[C@@H](O)[C@@H]1Cl**

bond      length (Å)
C1-C2     1.525
C2-C3     1.530
C3-C4     1.523
C4-C5     1.520
C5-C6     1.533
C6-C7     1.524
C7-C8     1.513
C8=O9     1.206
C7-C10    1.536
C10-C11   1.528
C11-O12   1.415
C2-C13    1.548
C13-C14   1.527
C14=O15   1.205
C14-O16   1.344
C13-C17   1.540
C17-N18   1.471
N18-C19   1.428
C19-O20   1.429
C19-C21   1.528
C21-Cl22  1.786
O12-C5    1.435
C21-C13   1.541

angle       value (degrees)
C1-C2-C3    111.9
C1-C2-C13   113.3
C3-C2-C13   111.0
C2-C3-C4    113.3
C3-C4-C5    112.2
C4-C5-C6    112.2
C4-C5-O12   111.1
C6-C5-O12   110.9
C5-C6-C7    109.8
C6-C7-C8    111.0
C6-C7-C10   110.3
C8-C7-C10   111.5
C7-C8-O9    124.3
C7-C10-C11  109.2

**C[C@@H](CC[C@@H]1C[C@H](C=O)CCO1)[C@@]1(C(=O)O)CN[C@H](O)[C@H]1Cl**

bond      length (Å)
C1-C2     1.530
C2-C3     1.534
C3-C4     1.523
C4-C5     1.517
C5-C6     1.523
C6-C7     1.520
C7-C8     1.504
C8=O9     1.207
C7-C10    1.530
C10-C11   1.519
C11-O12   1.413
C2-C13    1.554
C13-C14   1.527
C14=O15   1.202
C14-O16   1.351
C13-C17   1.538
C17-N18   1.467
N18-C19   1.430
C19-O20   1.428
C19-C21   1.531
C21-Cl22  1.788
O12-C5    1.424
C21-C13   1.544

angle       value (degrees)
C1-C2-C3    108.0
C1-C2-C13   110.4
C3-C2-C13   116.9
C2-C3-C4    117.2
C3-C4-C5    112.4
C4-C5-C6    113.6
C4-C5-O12   106.5
C6-C5-O12   110.3
C5-C6-C7    110.6
C6-C7-C8    113.1
C6-C7-C10   110.2
C8-C7-C10   110.2
C7-C8-O9    124.8
C7-C10-C11  109.1

**C[C@@H](CC[C@@H]1C[C@H](C=O)CCO1)[C@]1(C(=O)O)CN[C@@H](O)[C@@H]1Cl**

bond      length (Å)
C1-C2     1.529
C2-C3     1.538
C3-C4     1.530
C4-C5     1.523
C5-C6     1.524
C6-C7     1.532
C7-C8     1.504
C8=O9     1.206
C7-C10    1.519
C10-C11   1.518
C11-O12   1.418
C2-C13    1.553
C13-C14   1.527
C14=O15   1.203
C14-O16   1.350
C13-C17   1.537
C17-N18   1.473
N18-C19   1.429
C19-O20   1.429
C19-C21   1.529
C21-Cl22  1.789
O12-C5    1.421
C21-C13   1.542

angle       value (degrees)
C1-C2-C3    108.8
C1-C2-C13   112.8
C3-C2-C13   113.8
C2-C3-C4    118.2
C3-C4-C5    116.7
C4-C5-C6    114.3
C4-C5-O12   108.6
C6-C5-O12   110.2
C5-C6-C7    109.8
C6-C7-C8    110.0
C6-C7-C10   109.9
C8-C7-C10   113.2
C7-C8-O9    124.7
C7-C10-C11  109.5

**O=C([C@@H]1C[C@@H]2CCN[C@H]2C[C@@H]1NO)[C@@H]1NCCC[C@@H]1Cl**

bond      length (Å)
O1=C2     1.214
C2-C3     1.507
C3-C4     1.546
C4-C5     1.516
C5-C6     1.525
C6-C7     1.558
C7-N8     1.481
N8-C9     1.461
C9-C10    1.511
C10-C11   1.533
C11-N12   1.465
N12-O13   1.442
C2-C14    1.533
C14-N15   1.452
N15-C16   1.466
C16-C17   1.526
C17-C18   1.525
C18-C19   1.520
C19-Cl20  1.806
C11-C3    1.538
C19-C14   1.529
C9-C5     1.525

angle      value (degrees)
O1-C2-C3   123.5
O1-C2-C14  117.7
C3-C2-C14  118.7
C2-C3-C4   109.7
C2-C3-C11  114.3
C4-C3-C11  112.9
C3-C4-C5   107.3
C4-C5-C6   119.7
C4-C5-C9   111.4
C6-C5-C9   101.4
C5-C6-C7   103.1
C6-C7-N8   107.8
C7-N8-C9   103.9
N8-C9-C10  116.6